## Conformers of C(=C/[C@H]1CCCN[C@@H]2CCCN[C@H]12)/c1noc(CC2CCCC2)n1 (calculated, isolated molecules, atoms numbered as in the SMILES, hydrogens last, ±0.004 eV)

{"conformer": "1", "shape": "C1-C2-C3-C4 132°; C2-C1-C14-N15 -172°; O16-C17-C18-C19 -92°; C17-C18-C19-C20 -63°; N7 on C8 axial; C3 on C13 equatorial; hydrogen bond N12-H···N24 2.26 Å", "relative_energy_ev": 0.000}
{"conformer": "2", "shape": "C1-C2-C3-C4 129°; C2-C1-C14-N15 28°; O16-C17-C18-C19 69°; C17-C18-C19-C20 178°; N7 on C8 axial; C3 on C13 equatorial; hydrogen bond N12-H···N15 2.25 Å", "relative_energy_ev": 0.065}
{"conformer": "3", "shape": "C1-C2-C3-C4 131°; C2-C1-C14-N15 23°; O16-C17-C18-C19 -162°; C17-C18-C19-C20 -175°; N7 on C8 axial; C3 on C13 equatorial; hydrogen bond N12-H···N15 2.23 Å", "relative_energy_ev": 0.072}
{"conformer": "4", "shape": "C1-C2-C3-C4 -70°; C2-C1-C14-N15 -177°; O16-C17-C18-C19 65°; C17-C18-C19-C20 177°; N7 on C8 axial; C3 on C13 equatorial", "relative_energy_ev": 0.132}
{"conformer": "5", "shape": "C1-C2-C3-C4 150°; C2-C1-C14-N15 175°; O16-C17-C18-C19 -84°; C17-C18-C19-C20 -60°; N7 on C8 axial; C3 on C13 equatorial", "relative_energy_ev": 0.221}